## Vibrations, computed (gas phase, harmonic)

### O=C(Oc1ccccc1)C(=O)C1CC1, C11H10O3

Vibrational wavenumbers, cm⁻¹: 18, 28, 44, 72, 82, 176, 243, 250, 270, 310, 386, 417, 488, 520, 532, 566, 622, 699, 716, 761, 798, 804, 818, 839, 841, 869, 910, 914, 934, 982, 1004, 1020, 1043, 1048, 1077, 1097, 1098, 1116, 1138, 1173, 1185, 1218, 1220, 1231, 1295, 1325, 1350, 1431, 1464, 1492, 1502, 1529, 1643, 1650, 1766, 1792, 3153, 3156, 3188, 3197, 3208, 3216, 3223, 3232, 3247, 3260
Zero-point energy: 117.1 kcal/mol
Entropy at 298.15 K (vibrations below 60 cm^-1 counted as 60): 467.1 J/(mol K)
Rotational constants (GHz): 2.470, 0.306, 0.290

### O=C(Oc1ccccc1)C(=O)[C@@H]1CO1, C10H8O4

Vibrational wavenumbers, cm⁻¹: 20, 27, 63, 84, 105, 155, 187, 259, 287, 339, 396, 417, 448, 500, 520, 601, 623, 700, 724, 758, 793, 827, 844, 867, 877, 901, 938, 972, 984, 1005, 1021, 1044, 1094, 1097, 1164, 1172, 1173, 1180, 1190, 1227, 1254, 1322, 1341, 1348, 1399, 1492, 1520, 1528, 1643, 1651, 1779, 1806, 3127, 3175, 3189, 3198, 3206, 3213, 3217, 3234
Zero-point energy: 101.8 kcal/mol
Entropy at 298.15 K (vibrations below 60 cm^-1 counted as 60): 463.5 J/(mol K)
Rotational constants (GHz): 1.712, 0.390, 0.343

### O=C(S)C(=O)CCl, C3H3ClO2S

Vibrational wavenumbers, cm⁻¹: 51, 82, 153, 262, 290, 352, 438, 439, 544, 637, 711, 804, 869, 920, 988, 1181, 1182, 1329, 1445, 1726, 1796, 2683, 3091, 3144
Zero-point energy: 35.9 kcal/mol
Entropy at 298.15 K (vibrations below 60 cm^-1 counted as 60): 370.6 J/(mol K)
Rotational constants (GHz): 4.760, 0.867, 0.737